## Computed isomers (isolated molecules, 298.15 K)

### C13H13FO2S (±0.7 kcal/mol)

isomer	relative enthalpy (kcal/mol)
C=C[C@@H](S/C=C\OC(C)=O)c1ccc(F)cc1	15.0
CO[C@@](O)(Cc1cccs1)c1ccc(F)cc1	0.0

### C21H27N3 (±0.3 kcal/mol)

isomer	relative enthalpy (kcal/mol)
C#Cc1cnc2nc(C(C)C)n(CC[C@@H]3CCCC[C@H]3C=C)c2c1	2.2
C#Cc1cnc2nc(C(C)C)n(CC[C@@H]3CCCC[C@@H]3C=C)c2c1	0.0

### C3H6ClNO2S (±0.18 kcal/mol)

isomer	relative enthalpy (kcal/mol)
C[S@@](=O)C/C(Cl)=N\O	2.0
C[S@@](=O)C/C(Cl)=N/O	0.0

### C14H22N2O2P2S (±0.3 kcal/mol)

isomer	relative enthalpy (kcal/mol)
CP(C)C[P@@](C)c1nccc(OC(=O)[C@H]2CCCCS2)n1	0.8
CP(C)C[P@@](C)c1nccc(OC(=O)[C@@H]2CCCCS2)n1	0.0

### C9H14BrN5O4 (±0.3 kcal/mol)

isomer	relative enthalpy (kcal/mol)
CN(N)c1nn(C(=O)O)c(OC[C@@H](Br)/C=C\N)c1O	1.4
CN(N)c1nn(C(=O)O)c(OC[C@@H](Br)/C=C/N)c1O	0.0

### C13H16NO2P (±0.3 kcal/mol)

isomer	relative enthalpy (kcal/mol)
CP(C)[C@@H]1C[C@@H]1/C=C\c1ccc([N+](=O)[O-])cc1	2.1
CP(C)[C@@H]1C[C@H]1/C=C\c1ccc([N+](=O)[O-])cc1	1.7
CP(C)[C@@H]1C[C@@H]1/C=C/c1ccc([N+](=O)[O-])cc1	0.4
CP(C)[C@@H]1C[C@H]1/C=C/c1ccc([N+](=O)[O-])cc1	0.0

### C11H21N4O2PS (±0.3 kcal/mol)

isomer	relative enthalpy (kcal/mol)
CP(C)[C@@]1(CN)CCCC[C@@H]1S(=O)(=O)c1nc[nH]n1	2.2
CP(C)[C@@]1(CN)CCCC[C@H]1S(=O)(=O)c1nc[nH]n1	0.0

### C7H8N2O2 (±0.5 kcal/mol)

isomer	relative enthalpy (kcal/mol)
NC(=O)c1nc(C2CC2)co1	10.4
C=Cc1nc(NC(C)=O)co1	2.2
COc1nccc(C(C)=O)n1	1.0
CC(=O)c1ccnc(CO)n1	0.0